Bond strengths (calculated, isolated molecules, 298.15 K, machine-learned potential, ±0.018 eV):

CC[SiH2]C:

{"bond": "C-C", "radicals_formed": "[CH3] + [CH2][SiH2]C", "bond_dissociation_enthalpy_ev": 3.741}
{"bond": "C-Si", "radicals_formed": "[CH2]C + C[SiH2]", "bond_dissociation_enthalpy_ev": 3.746}
{"bond": "C-Si", "radicals_formed": "CC[SiH2] + [CH3]", "bond_dissociation_enthalpy_ev": 3.912}
{"bond": "C-H", "radicals_formed": "[CH2]C[SiH2]C + [H]", "bond_dissociation_enthalpy_ev": 4.273}
{"bond": "C-H", "radicals_formed": "C[CH][SiH2]C + [H]", "bond_dissociation_enthalpy_ev": 4.207}
{"bond": "Si-H", "radicals_formed": "CC[SiH]C + [H]", "bond_dissociation_enthalpy_ev": 4.056}
{"bond": "C-H", "radicals_formed": "[CH2][SiH2]CC + [H]", "bond_dissociation_enthalpy_ev": 4.394}

CC[SiH2]C(=O)OC:

{"bond": "C-C", "radicals_formed": "[CH3] + [CH2][SiH2]C(=O)OC", "bond_dissociation_enthalpy_ev": 3.771}
{"bond": "C-Si", "radicals_formed": "[CH2]C + COC(=O)[SiH2]", "bond_dissociation_enthalpy_ev": 3.733}
{"bond": "C-Si", "radicals_formed": "CC[SiH2] + CO[C]=O", "bond_dissociation_enthalpy_ev": 3.693}
{"bond": "C-O", "radicals_formed": "CC[SiH2][C]=O + C[O]", "bond_dissociation_enthalpy_ev": 4.070}
{"bond": "C-O", "radicals_formed": "CC[SiH2]C([O])=O + [CH3]", "bond_dissociation_enthalpy_ev": 3.059}
{"bond": "C-H", "radicals_formed": "[CH2]C[SiH2]C(=O)OC + [H]", "bond_dissociation_enthalpy_ev": 4.290}
{"bond": "C-H", "radicals_formed": "C[CH][SiH2]C(=O)OC + [H]", "bond_dissociation_enthalpy_ev": 4.224}
{"bond": "Si-H", "radicals_formed": "CC[SiH]C(=O)OC + [H]", "bond_dissociation_enthalpy_ev": 3.962}
{"bond": "C-H", "radicals_formed": "[CH2]OC(=O)[SiH2]CC + [H]", "bond_dissociation_enthalpy_ev": 4.297}

CN(C)C[SiH3]:

{"bond": "C-N", "radicals_formed": "[CH3] + C[N]C[SiH3]", "bond_dissociation_enthalpy_ev": 3.259}
{"bond": "C-N", "radicals_formed": "C[N]C + [CH2][SiH3]", "bond_dissociation_enthalpy_ev": 3.195}
{"bond": "C-Si", "radicals_formed": "[CH2]N(C)C + [SiH3]", "bond_dissociation_enthalpy_ev": 3.236}
{"bond": "C-H", "radicals_formed": "[CH2]N(C)C[SiH3] + [H]", "bond_dissociation_enthalpy_ev": 4.010}
{"bond": "C-H", "radicals_formed": "CN(C)[CH][SiH3] + [H]", "bond_dissociation_enthalpy_ev": 3.690}
{"bond": "Si-H", "radicals_formed": "CN(C)C[SiH2] + [H]", "bond_dissociation_enthalpy_ev": 3.993}

CN(C)[SiH2]CN:

{"bond": "C-N", "radicals_formed": "[CH3] + C[N][SiH2]CN", "bond_dissociation_enthalpy_ev": 3.680}
{"bond": "N-Si", "radicals_formed": "C[N]C + NC[SiH2]", "bond_dissociation_enthalpy_ev": 4.081}
{"bond": "C-Si", "radicals_formed": "CN(C)[SiH2] + [CH2]N", "bond_dissociation_enthalpy_ev": 3.268}
{"bond": "C-N", "radicals_formed": "[CH2][SiH2]N(C)C + [NH2]", "bond_dissociation_enthalpy_ev": 3.484}
{"bond": "C-H", "radicals_formed": "[CH2]N(C)[SiH2]CN + [H]", "bond_dissociation_enthalpy_ev": 3.943}
{"bond": "Si-H", "radicals_formed": "CN(C)[SiH]CN + [H]", "bond_dissociation_enthalpy_ev": 3.913}
{"bond": "C-H", "radicals_formed": "CN(C)[SiH2][CH]N + [H]", "bond_dissociation_enthalpy_ev": 3.662}
{"bond": "N-H", "radicals_formed": "CN(C)[SiH2]C[NH] + [H]", "bond_dissociation_enthalpy_ev": 4.123}

COC[SiH2]C:

{"bond": "C-O", "radicals_formed": "[CH3] + C[SiH2]C[O]", "bond_dissociation_enthalpy_ev": 3.271}
{"bond": "C-O", "radicals_formed": "C[O] + [CH2][SiH2]C", "bond_dissociation_enthalpy_ev": 3.428}
{"bond": "C-Si", "radicals_formed": "[CH2]OC + C[SiH2]", "bond_dissociation_enthalpy_ev": 3.498}
{"bond": "C-Si", "radicals_formed": "COC[SiH2] + [CH3]", "bond_dissociation_enthalpy_ev": 3.945}
{"bond": "C-H", "radicals_formed": "[CH2]OC[SiH2]C + [H]", "bond_dissociation_enthalpy_ev": 4.175}
{"bond": "C-H", "radicals_formed": "CO[CH][SiH2]C + [H]", "bond_dissociation_enthalpy_ev": 3.903}
{"bond": "Si-H", "radicals_formed": "COC[SiH]C + [H]", "bond_dissociation_enthalpy_ev": 4.060}
{"bond": "C-H", "radicals_formed": "[CH2][SiH2]COC + [H]", "bond_dissociation_enthalpy_ev": 4.402}

COC[SiH2]C(C)=O:

{"bond": "C-O", "radicals_formed": "[CH3] + CC(=O)[SiH2]C[O]", "bond_dissociation_enthalpy_ev": 3.319}
{"bond": "C-O", "radicals_formed": "C[O] + [CH2][SiH2]C(C)=O", "bond_dissociation_enthalpy_ev": 3.415}
{"bond": "C-Si", "radicals_formed": "[CH2]OC + CC(=O)[SiH2]", "bond_dissociation_enthalpy_ev": 3.376}
{"bond": "C-Si", "radicals_formed": "COC[SiH2] + C[C]=O", "bond_dissociation_enthalpy_ev": 3.159}
{"bond": "C-C", "radicals_formed": "COC[SiH2][C]=O + [CH3]", "bond_dissociation_enthalpy_ev": 3.318}
{"bond": "C-H", "radicals_formed": "[CH2]OC[SiH2]C(C)=O + [H]", "bond_dissociation_enthalpy_ev": 4.198}
{"bond": "C-H", "radicals_formed": "CO[CH][SiH2]C(C)=O + [H]", "bond_dissociation_enthalpy_ev": 3.895}
{"bond": "Si-H", "radicals_formed": "COC[SiH]C(C)=O + [H]", "bond_dissociation_enthalpy_ev": 3.924}
{"bond": "C-H", "radicals_formed": "[CH2]C(=O)[SiH2]COC + [H]", "bond_dissociation_enthalpy_ev": 4.110}

COC[SiH2]C(N)=O:

{"bond": "C-O", "radicals_formed": "[CH3] + NC(=O)[SiH2]C[O]", "bond_dissociation_enthalpy_ev": 3.287}
{"bond": "C-O", "radicals_formed": "C[O] + [CH2][SiH2]C(N)=O", "bond_dissociation_enthalpy_ev": 3.497}
{"bond": "C-Si", "radicals_formed": "[CH2]OC + NC(=O)[SiH2]", "bond_dissociation_enthalpy_ev": 3.526}
{"bond": "C-Si", "radicals_formed": "COC[SiH2] + N[C]=O", "bond_dissociation_enthalpy_ev": 3.488}
{"bond": "C-N", "radicals_formed": "COC[SiH2][C]=O + [NH2]", "bond_dissociation_enthalpy_ev": 4.096}
{"bond": "C-H", "radicals_formed": "[CH2]OC[SiH2]C(N)=O + [H]", "bond_dissociation_enthalpy_ev": 4.216}
{"bond": "C-H", "radicals_formed": "CO[CH][SiH2]C(N)=O + [H]", "bond_dissociation_enthalpy_ev": 3.925}
{"bond": "Si-H", "radicals_formed": "COC[SiH]C(N)=O + [H]", "bond_dissociation_enthalpy_ev": 3.970}
{"bond": "N-H", "radicals_formed": "COC[SiH2]C([NH])=O + [H]", "bond_dissociation_enthalpy_ev": 4.629}

CO[SiH2]CC#N:

{"bond": "C-O", "radicals_formed": "[CH3] + N#CC[SiH2][O]", "bond_dissociation_enthalpy_ev": 4.144}
{"bond": "O-Si", "radicals_formed": "C[O] + N#CC[SiH2]", "bond_dissociation_enthalpy_ev": 5.048}
{"bond": "C-Si", "radicals_formed": "CO[SiH2] + [CH2]C#N", "bond_dissociation_enthalpy_ev": 3.689}
{"bond": "C-C", "radicals_formed": "[CH2][SiH2]OC + [C]#N", "bond_dissociation_enthalpy_ev": 5.227}
{"bond": "C-H", "radicals_formed": "[CH2]O[SiH2]CC#N + [H]", "bond_dissociation_enthalpy_ev": 4.238}
{"bond": "Si-H", "radicals_formed": "CO[SiH]CC#N + [H]", "bond_dissociation_enthalpy_ev": 4.094}
{"bond": "C-H", "radicals_formed": "CO[SiH2][CH]C#N + [H]", "bond_dissociation_enthalpy_ev": 4.062}